Computed positions (Å), relaxed molecules. Atoms in the order of the SMILES, hydrogens last

## N#C[C@](N)(Cc1ccc(Cl)cc1)C(F)(F)F

Triple bond: N1#C2
Aromatic bonds: C6:C7, C6:C12, C7:C8, C8:C9, C9:C11, C11:C12

atom x y z
N1 2.965 -0.073 0.901
C2 2.177 -0.537 0.195
C3 1.140 -1.072 -0.722
N4 0.947 -0.253 -1.899
C5 -0.191 -1.234 0.040
C6 -0.769 0.084 0.478
C7 -0.373 0.677 1.676
C8 -0.889 1.906 2.068
C9 -1.812 2.545 1.251
Cl10 -2.462 4.073 1.732
C11 -2.228 1.973 0.056
C12 -1.702 0.743 -0.322
C13 1.618 -2.453 -1.196
F14 0.698 -3.056 -1.938
F15 1.892 -3.244 -0.158
F16 2.728 -2.341 -1.929
H17 1.828 -0.073 -2.362
H18 0.544 0.636 -1.632
H19 -0.879 -1.736 -0.638
H20 -0.018 -1.881 0.900
H21 0.347 0.181 2.312
H22 -0.582 2.365 2.996
H23 -2.953 2.481 -0.561
H24 -2.028 0.288 -1.248

## Fc1ccc(/C=C\C[C@H]2CO2)cc1

Double bond: C6=C7
Aromatic bonds: C2:C3, C2:C13, C3:C4, C4:C5, C5:C12, C12:C13

C6=C7 Z: C5 and C8 on the same side

atom x y z
F1 -1.234 4.184 -1.571
C2 -1.151 2.854 -1.390
C3 -1.430 2.017 -2.455
C4 -1.347 0.646 -2.255
C5 -0.975 0.113 -1.017
C6 -0.905 -1.351 -0.858
C7 0.048 -2.055 -0.234
C8 1.292 -1.518 0.406
C9 1.291 -1.683 1.903
C10 1.971 -0.727 2.772
O11 0.544 -0.718 2.647
C12 -0.721 0.993 0.040
C13 -0.803 2.368 -0.144
H14 -1.707 2.438 -3.410
H15 -1.566 -0.025 -3.076
H16 -1.705 -1.908 -1.334
H17 -0.066 -3.133 -0.213
H18 2.152 -2.069 0.014
H19 1.435 -0.467 0.162
H20 1.164 -2.697 2.268
H21 2.341 -1.042 3.739
H22 2.471 0.123 2.323
H23 -0.477 0.599 1.018
H24 -0.619 3.058 0.666

## C[C@H](Cc1ccc(C#N)cc1)OC(=O)CC(N)=O

Double bonds: C13=O14, C16=O18
Triple bond: C8#N9
Aromatic bonds: C4:C5, C4:C11, C5:C6, C6:C7, C7:C10, C10:C11

C2 [C@H]: H22, C3, O12 anticlockwise seen from C1

atom x y z
C1 -1.719 1.246 1.022
C2 -0.892 0.129 0.434
C3 -0.274 0.476 -0.918
C4 0.825 1.490 -0.778
C5 0.627 2.829 -1.112
C6 1.642 3.761 -0.952
C7 2.878 3.356 -0.451
C8 3.933 4.313 -0.285
N9 4.785 5.085 -0.148
C10 3.092 2.017 -0.113
C11 2.069 1.097 -0.278
O12 -1.794 -0.990 0.257
C13 -1.233 -2.201 0.214
O14 -0.044 -2.396 0.342
C15 -2.268 -3.262 -0.053
C16 -2.097 -4.603 0.654
N17 -0.829 -5.014 0.863
O18 -3.079 -5.260 0.940
H19 -2.145 0.946 1.976
H20 -1.095 2.124 1.181
H21 -2.531 1.513 0.345
H22 -0.107 -0.181 1.123
H23 -1.059 0.850 -1.577
H24 0.130 -0.438 -1.354
H25 -0.331 3.144 -1.505
H26 1.484 4.797 -1.215
H27 4.054 1.711 0.270
H28 2.234 0.058 -0.023
H29 -2.235 -3.464 -1.126
H30 -3.260 -2.889 0.179
H31 -0.697 -5.875 1.361
H32 -0.066 -4.370 0.732

## CC(=O)[C@H]1O[C@H]1S(C)(=O)=O

Double bonds: C2=O3, S7=O9, S7=O10

atom x y z
C1 0.740 0.934 -2.239
C2 0.940 -0.134 -1.213
O3 0.842 -1.322 -1.425
C4 1.385 0.294 0.169
O5 1.002 1.582 0.651
C6 0.459 0.446 1.293
S7 -1.295 0.194 1.060
C8 -1.413 -1.562 1.112
O9 -1.961 0.741 2.200
O10 -1.619 0.637 -0.263
H11 1.672 1.490 -2.362
H12 -0.017 1.630 -1.888
H13 0.445 0.482 -3.180
H14 2.402 0.000 0.410
H15 0.779 0.270 2.315
H16 -0.817 -1.978 0.303
H17 -1.080 -1.911 2.086
H18 -2.468 -1.791 0.974

## CC#CC/C(=N/O)c1ccc(C)cc1

Double bond: C5=N6
Triple bond: C2#C3
Aromatic bonds: C8:C9, C8:C14, C9:C10, C10:C11, C11:C13, C13:C14

C5=N6 Z: C8 and O7 on the same side

atom x y z
C1 3.111 -1.358 2.506
C2 1.656 -1.328 2.400
C3 0.453 -1.301 2.310
C4 -1.003 -1.274 2.175
C5 -1.451 -1.281 0.731
N6 -2.260 -2.236 0.453
O7 -2.715 -2.210 -0.872
C8 -0.959 -0.223 -0.178
C9 -0.791 1.074 0.307
C10 -0.317 2.087 -0.518
C11 0.027 1.830 -1.842
C12 0.521 2.924 -2.744
C13 -0.114 0.524 -2.315
C14 -0.605 -0.488 -1.505
H15 3.570 -1.052 1.568
H16 3.455 -0.684 3.289
H17 3.460 -2.361 2.743
H18 -1.395 -0.384 2.673
H19 -1.449 -2.138 2.664
H20 -3.335 -2.943 -0.877
H21 -1.034 1.303 1.335
H22 -0.208 3.088 -0.122
H23 1.374 2.592 -3.333
H24 0.818 3.800 -2.172
H25 -0.260 3.230 -3.442
H26 0.164 0.297 -3.336
H27 -0.710 -1.486 -1.896

## CC(=O)[C@H](O)Cl

Double bond: C2=O3

C4 [C@H]: H10, O5, Cl6 anticlockwise seen from C2

atom x y z
C1 0.927 0.982 -0.735
C2 0.084 0.405 0.357
O3 0.006 0.868 1.472
C4 -0.733 -0.856 0.060
O5 -1.646 -1.092 1.038
Cl6 0.506 -2.188 -0.070
H7 1.386 1.903 -0.394
H8 0.311 1.172 -1.614
H9 1.694 0.264 -1.021
H10 -1.214 -0.836 -0.913
H11 -1.324 -0.622 1.822

## COC(=O)/C=C\C=N

Double bonds: C3=O4, C5=C6, C7=N8

C5=C6 Z: C3 and C7 on the same side

atom x y z
C1 1.485 -0.108 -2.629
O2 0.326 0.389 -1.952
C3 0.250 0.045 -0.655
O4 1.088 -0.623 -0.101
C5 -0.984 0.605 -0.061
C6 -1.366 0.454 1.216
C7 -0.660 -0.276 2.270
N8 -1.194 -0.303 3.433
H9 1.393 0.241 -3.651
H10 1.504 -1.194 -2.593
H11 2.387 0.281 -2.167
H12 -1.602 1.174 -0.740
H13 -2.294 0.910 1.541
H14 0.278 -0.757 2.016
H15 -0.610 -0.839 4.071

## C=C/C=C(/C(=O)N(C)C)c1ccncc1

Double bonds: C1=C2, C3=C4, C5=O6
Aromatic bonds: C10:C11, C10:C15, C11:C12, C12:N13, N13:C14, C14:C15

C3=C4 E: C2 and C5 on opposite sides

atom x y z
C1 -2.110 -3.532 -1.264
C2 -1.240 -2.516 -1.182
C3 -0.972 -1.835 0.070
C4 -0.192 -0.751 0.255
C5 0.069 -0.339 1.682
O6 0.372 -1.176 2.521
N7 -0.008 0.988 1.971
C8 -0.636 1.980 1.124
C9 0.370 1.437 3.294
C10 0.524 -0.036 -0.820
C11 -0.079 0.314 -2.030
C12 0.663 0.994 -2.988
N13 1.941 1.348 -2.828
C14 2.510 1.018 -1.666
C15 1.855 0.343 -0.645
H16 -2.660 -3.868 -0.395
H17 -2.287 -4.048 -2.196
H18 -0.700 -2.204 -2.065
H19 -1.407 -2.279 0.959
H20 -1.166 1.507 0.305
H21 0.098 2.677 0.716
H22 -1.360 2.543 1.715
H23 0.960 2.350 3.209
H24 -0.511 1.647 3.903
H25 0.952 0.660 3.776
H26 -1.118 0.084 -2.215
H27 0.207 1.273 -3.929
H28 3.546 1.310 -1.546
H29 2.377 0.108 0.273